## Torsional profiles of C/C=C/CC, calculated (gas phase, the rest relaxed at each angle, atoms numbered as in the SMILES, hydrogens last, from a machine-learned potential, ±0.1 kcal/mol)

C2-C3-C4-C5 angle (degrees),energy (kcal/mol)
-120,0.0
-60,2.1
0,0.2
60,2.1
120,0.0
180,2.1